## Computed conformers (isolated molecules, atoms numbered as in the SMILES, hydrogens last, ±0.1 kcal/mol)

### O[C@H]1CCCC[C@H]2CC[C@@H]21

conformer: shape, ΔE (kcal/mol)
- 1: H11-O1-C2-C3 -178°, 0.00
- 2: H11-O1-C2-C3 -62°, 0.60
- 3: H11-O1-C2-C3 -67°, 0.70

### O[C@H]1CCCC[C@@H]2CC[C@H]21

- 1: H11-O1-C2-C3 171°, 0.00
- 2: H11-O1-C2-C3 59°, 0.16
- 3: H11-O1-C2-C3 -54°, 0.82
- 4: H11-O1-C2-C3 177°, 5.09